# Computed tautomeric equilibria (isolated molecules, 298.15 K, from a machine-learned potential, ±1.5 kJ/mol)

| tautomer A | tautomer B | ΔH (A to B) (kJ/mol) | ΔG (A to B) (kJ/mol) |
| --- | --- | --- | --- |
| COC1=COC(=N)C1 | COc1coc(N)c1 | -12 | -13 |